**Geometry and vibrations of CS(=O)(=O)CC(=O)C(=O)C[N+](=O)[O-], C5H7NO6S (calculated, isolated molecules, Å, at the energy minimum)**

20
C5H7NO6S
H 2.1601 -0.3026 0.2490
C 0.3444 1.5528 -0.2729
H -1.2586 -2.2208 0.6830
N -0.8810 2.2973 -2.2640
H 1.4036 -1.7000 -0.5900
H -0.8897 -2.9725 2.2645
H -1.7504 2.1350 -0.3725
O 1.3175 1.9946 0.2784
H -0.0030 -3.5005 0.8057
O -1.9142 2.6553 -2.7906
C 1.2370 -0.8481 0.0640
C -0.4847 -2.6640 1.3035
C 0.1542 0.0475 -0.4729
O 0.1113 1.8705 -2.8386
H -0.5697 3.4665 -0.5655
S 0.7311 -1.4438 1.6777
C -0.7865 2.4243 -0.7786
O -0.8607 -0.3619 -0.9855
O 1.8580 -2.0861 2.2762
O 0.0816 -0.3434 2.3292

Frequencies (harmonic, cm-1): 22, 35, 54, 68, 90, 124, 166, 201, 211, 268, 274, 347, 360, 386, 430, 461, 500, 532, 577, 604, 643, 719, 725, 771, 843, 913, 943, 967, 982, 992, 1059, 1153, 1188, 1219, 1247, 1314, 1350, 1358, 1390, 1406, 1440, 1457, 1460, 1466, 1622, 1766, 1792, 3063, 3093, 3113, 3168, 3171, 3180, 3186
Zero-point energy: 85.6 kcal/mol
Entropy at 298.15 K (vibrations below 60 cm^-1 counted as 60): 489.8 J/(mol K)
Rotational constants (GHz): 1.765, 0.374, 0.352